Distorted molecules, calculated positions (Å) and forces (kJ/mol/Å, ±0.9). Atoms in the order of the SMILES, hydrogens last

# C=C[C@H](CC(=O)O)OC/C=C\COC

Energy above the relaxed shape: 168.4 kJ/mol

30
positions, forces
C -2.702 2.635 -1.052 -129.7 457.5 -9.7
C -1.905 2.649 -0.004 70.3 91.5 181.6
C -1.181 1.395 0.515 80.9 404.3 60.9
C 0.122 1.795 1.231 97.7 158.7 88.6
C 0.816 0.503 1.619 -47.8 209.2 -176.0
O 0.334 -0.187 2.447 -17.0 -175.6 156.3
O 1.825 0.213 0.800 -121.1 640.0 -22.4
O -0.967 0.507 -0.451 -34.8 -363.1 -94.5
C -0.138 0.728 -1.545 -59.8 441.3 33.0
C 0.538 -0.398 -2.097 221.6 -269.0 -243.4
C 0.851 -1.665 -1.718 -268.4 278.8 274.1
C 0.392 -2.240 -0.391 202.9 81.9 -1.0
O 1.611 -2.400 0.412 -93.6 18.6 -58.8
C 1.360 -3.192 1.526 61.4 -196.5 101.9
H -2.921 1.845 -1.649 -27.0 -244.3 -134.5
H -3.258 3.613 -1.416 123.9 -189.9 97.5
H -1.767 3.605 0.619 -22.5 -145.3 -104.3
H -1.756 1.011 1.308 -100.8 -116.1 55.4
H 0.770 2.455 0.610 -38.7 -56.2 28.6
H -0.084 2.392 2.183 -0.7 -87.4 -122.0
H 2.019 -0.634 0.868 157.1 -660.1 46.3
H 0.641 1.557 -1.302 -82.9 -136.0 -23.3
H -0.769 1.280 -2.306 66.8 -82.7 23.6
H 0.976 -0.158 -3.102 -41.6 8.6 89.1
H 1.479 -2.284 -2.242 120.4 -107.5 -145.5
H 0.030 -3.205 -0.553 -77.0 -163.5 -20.9
H -0.312 -1.679 0.200 -27.8 43.1 -21.9
H 0.596 -2.868 2.229 -7.0 79.7 -15.8
H 1.026 -4.248 1.288 54.9 88.2 -27.2
H 2.326 -3.254 2.065 -59.7 -8.2 -15.6

Bond to hydrogen, length, relaxed length, force on H away from its neighbour:
C1–H15 1.014 1.080 275.3
C1–H16 1.182 1.080 -245.3
C2–H17 1.149 1.084 -180.1
C3–H18 1.052 1.092 139.2
C4–H19 1.114 1.087 -71.7
C4–H20 1.142 1.089 -147.2
O7–H21 0.872 0.984 680.1
C9–H22 1.163 1.094 -157.3
C9–H23 1.132 1.094 -93.4
C10–H24 1.122 1.086 -94.2
C11–H25 1.026 1.084 212.9
C12–H26 1.043 1.095 181.2
C12–H27 1.077 1.086 28.6
C14–H28 1.088 1.090 18.4
C14–H29 1.133 1.093 -92.7
C14–H30 1.108 1.085 -59.2

# CO[C@H]1N[C@@H]1c1ccc([N+](=O)[O-])cc1

Energy above the relaxed shape: 493.3 kJ/mol

24
positions, forces
C -4.143 -0.165 -1.075 -438.7 -734.2 233.4
O -3.202 -0.111 -0.017 -419.1 -42.3 -71.1
C -2.058 0.022 -0.631 290.4 -29.0 246.0
N -1.627 1.260 -1.025 5.1 312.1 -67.0
C -1.121 0.711 0.279 62.8 227.7 114.9
C 0.326 0.437 0.381 136.2 -88.8 -125.6
C 0.882 0.060 1.607 -461.9 154.0 106.6
C 2.160 -0.236 1.769 196.8 -11.1 -439.9
C 2.952 -0.324 0.638 33.3 -87.3 269.3
N 4.472 -0.871 0.711 -1002.5 402.5 -130.3
O 4.909 -0.774 -0.324 532.9 -58.1 -685.3
O 4.859 -1.106 1.734 391.4 -250.1 748.2
C 2.387 -0.055 -0.546 1116.1 -258.2 -340.0
C 1.238 0.326 -0.758 -1242.9 338.7 -272.4
H -5.304 -0.380 -0.589 325.4 98.0 -117.5
H -4.191 0.580 -1.747 27.1 286.4 -190.3
H -4.031 -1.261 -1.722 7.4 291.8 155.6
H -1.662 -0.756 -1.182 30.3 -184.6 -113.7
H -2.384 1.955 -0.857 92.8 -50.4 -3.7
H -1.519 1.281 1.218 30.4 -155.4 -176.5
H 0.187 0.069 2.492 78.4 -0.5 -84.4
H 2.639 -0.534 2.553 194.3 -143.0 519.1
H 3.160 -0.160 -1.408 -157.5 11.3 116.9
H 0.713 0.501 -1.876 171.5 -29.4 308.0

Bond to hydrogen, length, relaxed length, force on H away from its neighbour:
C1–H15 1.277 1.084 -357.1
C1–H16 1.004 1.092 338.4
C1–H17 1.278 1.092 -328.5
C3–H18 1.032 1.085 211.4
N4–H19 1.041 1.016 -101.7
C5–H20 1.168 1.082 -228.0
C7–H21 1.125 1.082 -114.8
C8–H22 0.966 1.079 561.8
C13–H23 1.163 1.079 -192.4
C14–H24 1.247 1.080 -352.3

# CO/C(CSC)=N\CCN

Energy above the relaxed shape: 125.2 kJ/mol

24
positions, forces
C -0.865 -1.734 2.423 -213.6 61.9 15.1
O -0.941 -1.274 1.020 49.0 -67.5 250.2
C -0.503 -0.001 0.800 118.6 -139.9 559.2
C 0.264 0.853 1.915 -103.4 -382.2 -85.4
S 1.902 0.194 2.144 38.9 -19.2 78.8
C 2.552 0.521 0.542 395.4 -1.4 138.3
N -0.575 0.451 -0.298 -61.8 274.3 -604.9
C -1.207 -0.307 -1.397 87.3 -90.5 125.9
C -1.118 0.434 -2.693 -137.4 -185.3 -3.2
N 0.226 0.652 -3.054 201.8 -5.2 412.3
H -1.315 -2.713 2.488 28.1 -53.5 -67.6
H -1.636 -1.180 3.051 128.8 3.1 -66.4
H 0.119 -1.768 2.887 1.9 36.4 -43.8
H 0.310 1.792 1.511 -6.8 236.4 -52.9
H -0.194 0.746 2.878 -43.1 41.0 38.3
H 2.597 1.568 0.356 -38.5 74.4 -40.7
H 2.086 -0.049 -0.172 -106.3 -96.2 -179.2
H 3.690 0.214 0.575 -209.4 32.2 0.0
H -0.699 -1.275 -1.497 12.8 16.3 0.0
H -2.210 -0.581 -1.080 -35.4 27.3 -27.0
H -1.744 1.279 -2.574 -57.2 129.8 -25.5
H -1.575 -0.253 -3.434 5.5 51.4 13.3
H 0.681 1.234 -2.268 -82.2 -120.6 -156.8
H 0.296 1.176 -3.840 26.7 176.9 -278.2

Bond to hydrogen, length, relaxed length, force on H away from its neighbour:
C1–H11 1.079 1.085 32.7
C1–H12 1.138 1.089 -122.4
C1–H13 1.088 1.088 -18.1
C4–H14 1.023 1.087 237.5
C4–H15 1.072 1.088 48.7
C6–H16 1.064 1.087 78.7
C6–H17 1.026 1.086 226.5
C6–H18 1.179 1.088 -210.5
C8–H19 1.098 1.093 -8.4
C8–H20 1.087 1.093 17.9
C9–H21 1.058 1.096 134.6
C9–H22 1.109 1.090 -43.0
N10–H23 1.079 1.013 -214.0
N10–H24 0.947 1.011 330.7